## Deprotonation enthalpies of C=CC(CC(=O)O)OC(C)=O (calculated, gas phase, 298.15 K, machine-learned potential, ±0.5 kcal/mol)

ion formed	atom	deprotonation enthalpy (kcal/mol)
C=CC(CC(=O)[O-])OC(C)=O	O	339.0
C=CC(CC(=O)O)OC([CH2-])=O	C	354.4
C=CC([CH-]C(=O)O)OC(C)=O	C	355.9